Electron affinities of radicals (computed, isolated molecules, 298.15 K, from a machine-learned potential, ±2 kJ/mol)

{"radical": "[CH2]S(=O)(=O)CC=CCS(C)(=O)=O", "anion": "[CH2-]S(=O)(=O)CC=CCS(C)(=O)=O", "electron_affinity_kj_per_mol": 264.9}
{"radical": "CS(=O)(=O)[CH]C=CCS(C)(=O)=O", "anion": "CS(=O)(=O)[CH-]C=CCS(C)(=O)=O", "electron_affinity_kj_per_mol": 253.7}
{"radical": "O=C([CH]F)OCS", "anion": "O=C([CH-]F)OCS", "electron_affinity_kj_per_mol": 190.6}
{"radical": "O=C(CF)OC[S]", "anion": "O=C(CF)OC[S-]", "electron_affinity_kj_per_mol": 252.1}
{"radical": "COCC=C[C](O)S(C)=O", "anion": "COCC=C[C-](O)S(C)=O", "electron_affinity_kj_per_mol": 140.7}
{"radical": "[CH2]S(=O)C(O)C=CCOC", "anion": "[CH2-]S(=O)C(O)C=CCOC", "electron_affinity_kj_per_mol": 218.6}
{"radical": "[CH2]S(=O)(=O)OCN", "anion": "[CH2-]S(=O)(=O)OCN", "electron_affinity_kj_per_mol": 235.2}
{"radical": "[C]#CCc1cccc(C=[N+]=[N-])c1", "anion": "[C-]#CCc1cccc(C=[N+]=[N-])c1", "electron_affinity_kj_per_mol": 312.9}
{"radical": "C=CC[CH]C(=O)OC(C=C)CC#N", "anion": "C=CC[CH-]C(=O)OC(C=C)CC#N", "electron_affinity_kj_per_mol": 212.5}
{"radical": "c1cc(OC2CCC3CCCC[N]C32)nnn1", "anion": "c1cc(OC2CCC3CCCC[N-]C32)nnn1", "electron_affinity_kj_per_mol": 168.0}
{"radical": "C=Cc1ccc(B([O])O)c(C)c1C(C)=O", "anion": "C=Cc1ccc(B([O-])O)c(C)c1C(C)=O", "electron_affinity_kj_per_mol": 339.9}
{"radical": "[CH2]C(=O)c1c(C=C)ccc(B(O)O)c1C", "anion": "C=Cc1ccc(B(O)O)c(C)c1C([CH2-])=O", "electron_affinity_kj_per_mol": 201.6}
{"radical": "NN(CCO)C(F)(F)c1nc(Cc2ncccc2C=N[O])ns1", "anion": "NN(CCO)C(F)(F)c1nc(Cc2ncccc2C=N[O-])ns1", "electron_affinity_kj_per_mol": 270.9}